Conformers (calculated, isolated molecules, atoms numbered as in the SMILES, hydrogens last, machine-learned potential, ±0.4 kJ/mol)

O=C(/C=C\[C@@H](O)[C@H]1CO1)CO

conformer: shape | energy above the lowest (kJ/mol)
1: O1-C2-C3-C4 12°; C3-C4-C5-O6 155°; C4-C5-O6-H15 83°; C4-C5-C7-C8 -155°; O1-C2-C10-O11 0°; hydrogen bond O6-H···O9 2.14 Å; hydrogen bond O11-H···O1 2.02 Å | 0.0
2: O1-C2-C3-C4 12°; C3-C4-C5-O6 151°; C4-C5-O6-H15 173°; C4-C5-C7-C8 111°; O1-C2-C10-O11 0°; hydrogen bond O11-H···O1 2.02 Å | 2.8
3: O1-C2-C3-C4 -12°; C3-C4-C5-O6 63°; C4-C5-O6-H15 -72°; C4-C5-C7-C8 -39°; O1-C2-C10-O11 0°; hydrogen bond O6-H···O1 1.91 Å; hydrogen bond O11-H···O1 2.02 Å | 6.0
4: O1-C2-C3-C4 -20°; C3-C4-C5-O6 75°; C4-C5-O6-H15 -70°; C4-C5-C7-C8 -130°; O1-C2-C10-O11 0°; hydrogen bond O6-H···O1 2.03 Å; hydrogen bond O11-H···O1 2.03 Å | 7.2

C#C[C@@]1(NC(=O)c2nnc(C#COC)o2)C[C@@H]1C

1: C2-C3-N4-C5 -72°; C3-N4-C5-O6 -9°; N4-C5-C7-N8 -2° | 0.0
2: C2-C3-N4-C5 84°; C3-N4-C5-O6 7°; N4-C5-C7-N8 3° | 1.0
3: C2-C3-N4-C5 83°; C3-N4-C5-O6 8°; N4-C5-C7-N8 3° | 1.7
4: C2-C3-N4-C5 -72°; C3-N4-C5-O6 -10°; N4-C5-C7-N8 177° | 14.9
5: C2-C3-N4-C5 84°; C3-N4-C5-O6 8°; N4-C5-C7-N8 -176° | 16.9

CS(=O)(=O)c1nnnn1C#C[C@@H]1SC[C@@H](NC(N)=O)S1

1: C1-S2-C5-N6 0°; C14-C15-N16-C17 -74°; C15-N16-C17-N18 171°; N16-C17-N18-H29 167° | 0.0
2: C1-S2-C5-N6 -1°; C14-C15-N16-C17 -90°; C15-N16-C17-N18 -171°; N16-C17-N18-H29 -166° | 3.0
3: C1-S2-C5-N6 -2°; C14-C15-N16-C17 -87°; C15-N16-C17-N18 -171°; N16-C17-N18-H29 -28° | 3.1
4: C1-S2-C5-N6 3°; C14-C15-N16-C17 -89°; C15-N16-C17-N18 -173°; N16-C17-N18-H29 -165° | 3.5
5: C1-S2-C5-N6 8°; C14-C15-N16-C17 -168°; C15-N16-C17-N18 15°; N16-C17-N18-H29 -172° | 4.0